## Geometry and vibrations (computed, gas phase, Å, at the energy minimum)

### COC(=O)C[C@@H](O)[C@@H](N)O, C5H11NO4

Frequencies (harmonic, cm-1): 36, 74, 104, 132, 154, 184, 243, 280, 312, 335, 363, 383, 461, 504, 538, 589, 638, 697, 740, 858, 869, 919, 928, 1034, 1064, 1073, 1095, 1140, 1185, 1208, 1216, 1230, 1240, 1250, 1316, 1379, 1400, 1413, 1439, 1458, 1482, 1485, 1498, 1508, 1661, 1768, 3039, 3064, 3069, 3090, 3116, 3154, 3186, 3511, 3602, 3746, 3785
Zero-point energy: 110.4 kcal/mol
Entropy at 298.15 K (vibrations below 60 cm^-1 counted as 60): 432.5 J/(mol K)
Rotational constants (GHz): 3.519, 0.605, 0.566

21
COC(=O)C[C@@H](O)[C@@H](N)O
H 1.82 4.32 -0.15
H -1.43 -1.80 1.70
O 0.53 -1.60 0.62
C -1.66 -1.60 -0.20
H -2.39 -3.45 -0.53
C -0.40 0.57 0.03
H -0.82 0.69 1.03
O 2.01 0.67 0.07
H 0.07 -1.04 -1.32
H 2.69 2.98 -0.94
H -0.78 -3.41 -0.21
C -0.31 -0.91 -0.30
C 0.94 1.24 -0.00
C 2.08 3.28 -0.09
H 2.62 3.06 0.83
O -2.15 -1.50 1.13
H 1.38 -1.14 0.60
H -2.39 -1.06 -0.81
O 0.83 2.57 -0.10
H -1.07 1.08 -0.66
N -1.54 -2.94 -0.70

### C#CC[C@@H]1O[C@@H]1CF, C6H7FO

Frequencies (harmonic, cm-1): 35, 80, 134, 189, 277, 330, 387, 429, 498, 557, 653, 661, 797, 857, 942, 963, 979, 1070, 1079, 1088, 1145, 1189, 1229, 1282, 1303, 1331, 1374, 1435, 1490, 1500, 1520, 2179, 3063, 3068, 3110, 3134, 3137, 3151, 3463
Zero-point energy: 73.1 kcal/mol
Entropy at 298.15 K (vibrations below 60 cm^-1 counted as 60): 377.1 J/(mol K)
Rotational constants (GHz): 3.475, 1.222, 0.985

15
C#CC[C@@H]1O[C@@H]1CF
H 1.45 -1.55 0.14
H 0.18 1.33 1.00
O -1.62 -0.54 1.13
H -1.89 0.06 -0.88
H -1.08 2.18 0.13
C -0.64 -1.24 0.34
C 1.27 1.68 -2.00
H 1.93 1.81 -2.82
F 0.73 -2.57 1.70
C -0.38 1.35 0.07
H -1.04 -2.12 -0.15
C 0.72 -1.42 0.93
C -1.16 0.06 -0.08
C 0.53 1.55 -1.06
H 0.99 -0.59 1.57